Tautomers (calculated, gas phase, 298.15 K, ±0.02 eV):

| tautomer A | tautomer B | ΔH (A to B) (eV) | ΔG (A to B) (eV) |
| --- | --- | --- | --- |
| SC(=CC1CC1)OCC1CCC1 | S=C(CC1CC1)OCC1CCC1 | -0.602 | -0.581 |
| SC(=CCCl)OCBr | S=C(CCCl)OCBr | -0.524 | -0.491 |
| SC(=COc1ccccc1)OCBr | S=C(COc1ccccc1)OCBr | -0.458 | -0.401 |
| SC=C(S)OCc1ccncc1 | S=C(CS)OCc1ccncc1 | -0.510 | -0.513 |
| S=CC(S)OCc1ccncc1 | S=C(CS)OCc1ccncc1 | -0.700 | -0.706 |